Bond dissociation enthalpies (calculated, isolated molecules, 298.15 K, ±0.03 eV):

**C#CC(COC(C)=O)C(=O)NCC(N)=O**

bond: radicals formed | bond dissociation enthalpy (eV)
C-C: C#C[CH]C(=O)NCC(N)=O + [CH2]OC(C)=O | 3.215
C-C: C#C[CH]COC(C)=O + NC(=O)CN[C]=O | 3.367
C-C: C#CC(COC(C)=O)C(=O)N[CH2] + N[C]=O | 3.565
C-H: C#C[C](COC(C)=O)C(=O)NCC(N)=O + hydrogen atom ([H]) | 3.651
C-H: C#CC(COC(C)=O)C(=O)N[CH]C(N)=O + hydrogen atom ([H]) | 3.704
C-O: C#CC([CH2])C(=O)NCC(N)=O + CC([O])=O | 3.867
C-N: C#CC(COC(C)=O)C([NH])=O + [CH2]C(N)=O | 4.163
C-C: C#CC(CO[C]=O)C(=O)NCC(N)=O + methyl radical ([CH3]) | 4.170
C-N: C#CC([C]=O)COC(C)=O + [NH]CC(N)=O | 4.300
C-H: C#CC(COC([CH2])=O)C(=O)NCC(N)=O + hydrogen atom ([H]) | 4.307
C-O: C#CC(C[O])C(=O)NCC(N)=O + acetyl radical (C[C]=O) | 4.316
C-H: C#CC([CH]OC(C)=O)C(=O)NCC(N)=O + hydrogen atom ([H]) | 4.350
C-N: C#CC(COC(C)=O)C(=O)NC[C]=O + amino radical ([NH2]) | 4.422
N-H: C#CC(COC(C)=O)C(=O)[N]CC(N)=O + hydrogen atom ([H]) | 4.816
N-H: C#CC(COC(C)=O)C(=O)NCC([NH])=O + hydrogen atom ([H]) | 4.932
C-C: [C]#C + CC(=O)OC[CH]C(=O)NCC(N)=O | 5.165
C-H: [C]#CC(COC(C)=O)C(=O)NCC(N)=O + hydrogen atom ([H]) | 5.789

**C#CC(Cc1ccccc1)C(=O)NCCO**

C-C: C#C[CH]C(=O)NCCO + benzyl radical ([CH2]c1ccccc1) | 2.819
C-C: C#C[CH]Cc1ccccc1 + O=[C]NCCO | 3.433
C-C: C#CC(Cc1ccccc1)C(=O)N[CH2] + [CH2]O | 3.567
C-H: C#C[C](Cc1ccccc1)C(=O)NCCO + hydrogen atom ([H]) | 3.645
C-H: C#CC([CH]c1ccccc1)C(=O)NCCO + hydrogen atom ([H]) | 4.009
C-H: C#CC(Cc1ccccc1)C(=O)N[CH]CO + hydrogen atom ([H]) | 4.010
C-H: C#CC(Cc1ccccc1)C(=O)NC[CH]O + hydrogen atom ([H]) | 4.089
C-O: C#CC(Cc1ccccc1)C(=O)NC[CH2] + hydroxyl radical ([OH]) | 4.167
C-N: C#CC([C]=O)Cc1ccccc1 + [NH]CCO | 4.404
C-N: C#CC(Cc1ccccc1)C([NH])=O + [CH2]CO | 4.430
C-C: C#CC([CH2])C(=O)NCCO + phenyl radical ([c]1ccccc1) | 4.576
O-H: C#CC(Cc1ccccc1)C(=O)NCC[O] + hydrogen atom ([H]) | 4.592
N-H: C#CC(Cc1ccccc1)C(=O)[N]CCO + hydrogen atom ([H]) | 4.814
C-H: C#CC(Cc1c[c]ccc1)C(=O)NCCO + hydrogen atom ([H]) | 4.891
C-H: C#CC(Cc1cc[c]cc1)C(=O)NCCO + hydrogen atom ([H]) | 4.899
C-H: C#CC(Cc1[c]cccc1)C(=O)NCCO + hydrogen atom ([H]) | 4.927
C-C: [C]#C + O=C([CH]Cc1ccccc1)NCCO | 5.187
C-H: [C]#CC(Cc1ccccc1)C(=O)NCCO + hydrogen atom ([H]) | 5.784

**C#CCC(C(=O)NCC(N)=O)C1CC1**

C-C: C#C[CH2] + NC(=O)CNC(=O)[CH]C1CC1 | 3.021
C-C: C#CCC(C(=O)N[CH2])C1CC1 + N[C]=O | 3.576
C-H: C#CCC(C(=O)N[CH]C(N)=O)C1CC1 + hydrogen atom ([H]) | 3.733
C-C: C#CC[CH]C1CC1 + NC(=O)CN[C]=O | 3.817
C-H: C#C[CH]C(C(=O)NCC(N)=O)C1CC1 + hydrogen atom ([H]) | 3.896
C-H: C#CC[C](C(=O)NCC(N)=O)C1CC1 + hydrogen atom ([H]) | 4.065
C-C: C#CC[CH]C(=O)NCC(N)=O + [CH]1CC1 | 4.081
C-N: C#CCC(C([NH])=O)C1CC1 + [CH2]C(N)=O | 4.138
C-N: C#CCC([C]=O)C1CC1 + [NH]CC(N)=O | 4.256
C-N: C#CCC(C(=O)NC[C]=O)C1CC1 + amino radical ([NH2]) | 4.411
C-H: C#CCC([C]1CC1)C(=O)NCC(N)=O + hydrogen atom ([H]) | 4.606
N-H: C#CCC(C(=O)[N]CC(N)=O)C1CC1 + hydrogen atom ([H]) | 4.721
C-H: C#CCC(C(=O)NCC(N)=O)C1[CH]C1 + hydrogen atom ([H]) | 4.725
N-H: C#CCC(C(=O)NCC([NH])=O)C1CC1 + hydrogen atom ([H]) | 4.993
C-C: [C]#C + [CH2]C(C(=O)NCC(N)=O)C1CC1 | 5.446
C-H: [C]#CCC(C(=O)NCC(N)=O)C1CC1 + hydrogen atom ([H]) | 5.777

**C#CCC(Cl)C(=O)NCC(F)(F)F**

C-C: C#C[CH2] + O=C([CH]Cl)NCC(F)(F)F | 3.120
C-Cl: C#CC[CH]C(=O)NCC(F)(F)F + chlorine atom ([Cl]) | 3.404
C-C: C#CC[CH]Cl + O=[C]NCC(F)(F)F | 3.755
C-H: C#C[CH]C(Cl)C(=O)NCC(F)(F)F + hydrogen atom ([H]) | 3.931
C-H: C#CC[C](Cl)C(=O)NCC(F)(F)F + hydrogen atom ([H]) | 3.984
C-C: C#CCC(Cl)C(=O)N[CH2] + F[C](F)F | 4.010
C-H: C#CCC(Cl)C(=O)N[CH]C(F)(F)F + hydrogen atom ([H]) | 4.127
C-N: C#CCC(Cl)C([NH])=O + [CH2]C(F)(F)F | 4.327
C-N: C#CCC(Cl)[C]=O + [NH]CC(F)(F)F | 4.356
N-H: C#CCC(Cl)C(=O)[N]CC(F)(F)F + hydrogen atom ([H]) | 4.831
C-C: [C]#C + [CH2]C(Cl)C(=O)NCC(F)(F)F | 5.430
C-F: C#CCC(Cl)C(=O)NC[C](F)F + fluorine atom ([F]) | 5.535
C-H: [C]#CCC(Cl)C(=O)NCC(F)(F)F + hydrogen atom ([H]) | 5.801

**C#CCC(NC(C)=O)C(=O)NCC=C**

C-C: C#C[CH2] + C=CCNC(=O)[CH]NC(C)=O | 2.811
C-H: C#CCC(NC(C)=O)C(=O)N[CH]C=C + hydrogen atom ([H]) | 3.393
C-C: C#CC[CH]NC(C)=O + C=CCN[C]=O | 3.624
C-N: C#CCC(NC(C)=O)C([NH])=O + allyl radical ([CH2]C=C) | 3.642
C-H: C#CC[C](NC(C)=O)C(=O)NCC=C + hydrogen atom ([H]) | 3.834
C-C: C#CCC(N[C]=O)C(=O)NCC=C + methyl radical ([CH3]) | 3.860
C-H: C#C[CH]C(NC(C)=O)C(=O)NCC=C + hydrogen atom ([H]) | 3.890
C-C: C#CCC(NC(C)=O)C(=O)N[CH2] + vinyl radical ([CH]=C) | 4.034
C-N: C#CC[CH]C(=O)NCC=C + CC([NH])=O | 4.057
C-N: C#CCC([NH])C(=O)NCC=C + acetyl radical (C[C]=O) | 4.155
C-H: C#CCC(NC([CH2])=O)C(=O)NCC=C + hydrogen atom ([H]) | 4.269
C-N: C#CCC([C]=O)NC(C)=O + C=CC[NH] | 4.391
N-H: C#CCC([N]C(C)=O)C(=O)NCC=C + hydrogen atom ([H]) | 4.697
C-H: C#CCC(NC(C)=O)C(=O)NC[C]=C + hydrogen atom ([H]) | 4.726
N-H: C#CCC(NC(C)=O)C(=O)[N]CC=C + hydrogen atom ([H]) | 4.729
C-H: [CH]=CCNC(=O)C(CC#C)NC(C)=O + hydrogen atom ([H]) | 4.816
C-C: [C]#C + [CH2]C(NC(C)=O)C(=O)NCC=C | 5.445
C-H: [C]#CCC(NC(C)=O)C(=O)NCC=C + hydrogen atom ([H]) | 5.742

**C#CCC(O)C(=O)NCOC**

C-C: C#C[CH2] + COCNC(=O)[CH]O | 2.874
C-O: C#CCC(O)C(=O)N[CH2] + methoxy radical (C[O]) | 3.567
C-O: C#CCC(O)C(=O)NC[O] + methyl radical ([CH3]) | 3.675
C-C: C#CC[CH]O + COCN[C]=O | 3.752
C-H: C#CC[C](O)C(=O)NCOC + hydrogen atom ([H]) | 3.807
C-H: C#C[CH]C(O)C(=O)NCOC + hydrogen atom ([H]) | 3.921
C-O: C#CC[CH]C(=O)NCOC + hydroxyl radical ([OH]) | 4.046
C-H: C#CCC(O)C(=O)N[CH]OC + hydrogen atom ([H]) | 4.094
C-H: C#CCC(O)C(=O)NCO[CH2] + hydrogen atom ([H]) | 4.186
C-N: C#CCC(O)C([NH])=O + [CH2]OC | 4.299
C-N: C#CCC(O)[C]=O + COC[NH] | 4.390
O-H: C#CCC([O])C(=O)NCOC + hydrogen atom ([H]) | 4.663
N-H: C#CCC(O)C(=O)[N]COC + hydrogen atom ([H]) | 4.856
C-C: [C]#C + [CH2]C(O)C(=O)NCOC | 5.511
C-H: [C]#CCC(O)C(=O)NCOC + hydrogen atom ([H]) | 5.771